**Reaction enthalpies from bond strengths (computed, isolated molecules, 298.15 K, bond dissociation enthalpies in kJ/mol, from a machine-learned potential, ±2 kJ/mol)**

CCc1cc(C(C)C)nc(S(C)(=O)=O)n1 + Br -> CC(C)Br + CCc1ccnc(S(C)(=O)=O)n1: ΔH 34.9 kJ/mol
  broken: C-C in CCc1cc(C(C)C)nc(S(C)(=O)=O)n1 420.1, Br-H in Br 364.7
  formed: C-Br in CC(C)Br 297.8, C-H in CCc1ccnc(S(C)(=O)=O)n1 452.1

CC(=O)OCC(=O)OO + CCl -> C + CC(=O)OC(Cl)C(=O)OO: ΔH 1.0 kJ/mol
  broken: H-C in CC(=O)OCC(=O)OO 386.7, C-Cl in CCl 349.7
  formed: H-C in C 438.0, C-Cl in CC(=O)OC(Cl)C(=O)OO 297.4

CC(F)c1ccc(C#N)cc1 + ClCl -> Cl + N#Cc1ccc(C(F)CCl)cc1: ΔH -108.6 kJ/mol
  broken: H-C in CC(F)c1ccc(C#N)cc1 433.6, Cl-Cl in ClCl 242.0
  formed: H-Cl in Cl 431.1, C-Cl in N#Cc1ccc(C(F)CCl)cc1 353.1